Calculated positions (Å), relaxed molecules. Atoms in the order of the SMILES, hydrogens last

atom x y z
C1 3.455 -0.664 0.791
C2 2.040 -0.826 0.312
C3 1.674 -0.466 -0.984
C4 0.354 -0.579 -1.415
C5 -0.634 -1.065 -0.562
C6 -2.077 -1.133 -0.990
C7 -2.829 0.083 -0.476
O8 -3.691 0.026 0.369
N9 -2.477 1.270 -1.135
C10 -1.731 2.140 -0.584
C11 -1.091 2.063 0.775
O12 0.311 2.231 0.666
C13 -0.269 -1.436 0.733
C14 1.047 -1.317 1.162
H15 3.604 0.328 1.221
H16 3.694 -1.396 1.559
H17 4.162 -0.781 -0.028
H18 2.427 -0.093 -1.666
H19 0.092 -0.285 -2.424
H20 -2.568 -2.012 -0.579
H21 -2.147 -1.154 -2.078
H22 -1.494 3.032 -1.161
H23 -1.454 2.893 1.381
H24 -1.353 1.132 1.279
H25 0.669 1.436 0.255
H26 -1.024 -1.816 1.409
H27 1.307 -1.610 2.171

SMILES: Cc1ccc(CC(=O)/N=C\CO)cc1

atom x y z
Si1 2.969 0.542 0.180
C2 1.161 0.346 0.668
C3 0.940 0.828 2.072
C4 0.248 1.927 2.387
C5 -0.397 2.812 1.362
C6 0.120 2.520 -0.044
C7 0.198 1.017 -0.326
C8 -1.200 0.379 -0.270
C9 -1.209 -1.051 -0.734
C10 -1.056 -1.354 -2.088
C11 -1.028 -2.672 -2.526
C12 -1.151 -3.714 -1.612
C13 -1.304 -3.426 -0.261
C14 -1.332 -2.103 0.172
H15 3.834 -0.058 1.217
H16 3.212 -0.143 -1.107
H17 3.329 1.968 0.033
H18 0.994 -0.738 0.645
H19 1.384 0.240 2.868
H20 0.130 2.194 3.430
H21 -1.483 2.684 1.406
H22 -0.213 3.858 1.612
H23 1.116 2.953 -0.152
H24 -0.521 3.000 -0.787
H25 0.576 0.877 -1.344
H26 -1.579 0.430 0.752
H27 -1.873 0.970 -0.896
H28 -0.965 -0.549 -2.807
H29 -0.914 -2.888 -3.579
H30 -1.131 -4.740 -1.950
H31 -1.403 -4.229 0.457
H32 -1.455 -1.883 1.225

SMILES: [SiH3][C@H]1C=CCC[C@@H]1Cc1ccccc1